# Heats of reaction (calculated, isolated molecules, 298.15 K, ±3 kJ/mol)

reaction: type, reaction enthalpy (kJ/mol), Gibbs energy of reaction (kJ/mol)
- FC(F)(F)C1CCCC(c2ccccc2)O1 + C = CC1CCCC(c2ccccc2)O1 + FC(F)F: exchange of groups with methane, 21.9, 13.9
- FC(F)(F)C1CCCC(c2ccccc2)O1 + ClCl = FC(F)(F)C1CC(Cl)CC(c2ccccc2)O1 + Cl: chlorination of a saturated carbon, -129.7, -126.8
- FC(F)(F)C1CCCC(c2ccccc2)O1 + ClCl = FC(F)(F)C1CCCC(c2ccccc2Cl)O1 + Cl: chlorination of the aromatic ring, -125.5, -121.6
- FC(F)(F)C1CCCC(c2ccccc2)O1 + ClCl = FC(F)(F)C1(Cl)CCCC(c2ccccc2)O1 + Cl: chlorination of a saturated carbon, -127.8, -123.3
- FC(F)(F)C1CCCC(c2ccccc2)O1 + O[N+](=O)[O-] = O=[N+]([O-])c1ccccc1C1CCCC(C(F)(F)F)O1 + O: nitration of the aromatic ring with nitric acid, -119.3, -110.8
- FC(F)(F)C1CCCC(c2ccccc2)O1 + ClCl = FC(F)(F)C1CCCC(c2ccc(Cl)cc2)O1 + Cl: chlorination of the aromatic ring, -123.0, -120.3
- C=Cc1ccc(CN)nc1 + BrBr = NCc1ccc(C(Br)CBr)cn1: addition of bromine to the C=C bond, -109.0, -60.5
- C=Cc1ccc(CN)nc1 + Cl = NCc1ccc(CCCl)cn1: addition of hydrogen chloride to the C=C bond, -52.4, -8.9
- C=Cc1ccc(CN)nc1 + Br = NCc1ccc(CCBr)cn1: addition of hydrogen bromide to the C=C bond, -60.7, -14.7
- C=Cc1ccc(CN)nc1 + Cl = CC(Cl)c1ccc(CN)nc1: addition of hydrogen chloride to the C=C bond, -57.6, -12.2
- C=Cc1ccc(CN)nc1 + [H][H] = CCc1ccc(CN)nc1: hydrogenation of the C=C bond, -118.0, -82.2
- C=Cc1ccc(CN)nc1 + O[N+](=O)[O-] = C=Cc1cnc(CN)cc1[N+](=O)[O-] + O: nitration of the aromatic ring with nitric acid, -103.8, -97.2
- C=Cc1ccc(CN)nc1 + Br = CC(Br)c1ccc(CN)nc1: addition of hydrogen bromide to the C=C bond, -67.4, -21.7
- COc1cccc(OCCN)c1 + ClCl = COc1cc(OCCN)ccc1Cl + Cl: chlorination of the aromatic ring, -112.3, -109.8
- COc1cccc(OCCN)c1 + O[N+](=O)[O-] = COc1cc(OCCN)cc([N+](=O)[O-])c1 + O: nitration of the aromatic ring with nitric acid, -129.6, -123.5
- COc1cccc(OCCN)c1 + ClCl = COc1cccc(OCCN)c1Cl + Cl: chlorination of the aromatic ring, -109.0, -106.0
- COc1cccc(OCCN)c1 + ClCl = COc1cccc(OC(Cl)CN)c1 + Cl: chlorination of a saturated carbon, -136.0, -132.0
- COc1cccc(OCCN)c1 + C = CCOc1cccc(OC)c1 + CN: exchange of groups with methane, 20.5, 11.6
- COc1cccc(OCCN)c1 + O[N+](=O)[O-] = COc1cc(OCCN)ccc1[N+](=O)[O-] + O: nitration of the aromatic ring with nitric acid, -106.7, -100.8
- COc1cccc(OCCN)c1 + ClCl = NCCOc1cccc(OCCl)c1 + Cl: chlorination of a saturated carbon, -125.9, -122.9
- COc1cccc(OCCN)c1 + C = CCN + COc1cccc(OC)c1: exchange of groups with methane, 26.4, 17.5
- C=CC=C(C)C(=O)c1ccco1 + O = C=CC=C(C)C(O)(O)c1ccco1: hydration of the carbonyl group, -2.5, 46.5
- C=CC=C(C)C(=O)c1ccco1 + [H][H] = CCC=C(C)C(=O)c1ccco1: hydrogenation of the C=C bond, -108.6, -74.4
- C=CC=C(C)C(=O)c1ccco1 + C=CC=C = CC(=CC1CC=CCC1)C(=O)c1ccco1: Diels-Alder reaction with 1,3-butadiene, -149.0, -87.4
- C=CC=C(C)C(=O)c1ccco1 + O[N+](=O)[O-] = C=CC=C(C)C(=O)c1ccc([N+](=O)[O-])o1 + O: nitration of the aromatic ring with nitric acid, -103.4, -96.9
- C=CC=C(C)C(=O)c1ccco1 + C = C=C + CC=C(C)C(=O)c1ccco1: exchange of groups with methane, 37.1, 30.9
- C=CC=C(C)C(=O)c1ccco1 + C = C=CC=C(C)C=O + Cc1ccco1: exchange of groups with methane, 17.7, 6.9
- C=CC=C(C)C(=O)c1ccco1 + Br = C=CC(Br)C(C)C(=O)c1ccco1: addition of hydrogen bromide to the C=C bond, -49.5, -1.6
- C=CC=C(C)C(=O)c1ccco1 + BrBr = CC(=CC(Br)CBr)C(=O)c1ccco1: addition of bromine to the C=C bond, -103.6, -54.9